## Electron affinities of radicals (calculated, gas phase, 298.15 K, ±0.6 kcal/mol)

radical	anion	electron affinity (kcal/mol)
[CH2]C(=O)NC1CC=CCC1	[CH2-]C(=O)NC1CC=CCC1	36.2
CC(=O)[N]C1CC=CCC1	CC(=O)[N-]C1CC=CCC1	63.2
CC1C(O)CCSCCC1C[N]c1ncc[nH]1	CC1C(O)CCSCCC1C[N-]c1ncc[nH]1	48.8
CC1C(O)CCSCCC1CNC1=NC=C[N]1	CC1C(O)CCSCCC1CNc1ncc[n-]1	52.4